Distorted molecules: calculated positions (Å), displacements from the relaxed shape (Å), forces (eV/Å, ±0.009) and work on the way back, half of force times distance (eV); atoms in the order of the SMILES, hydrogens last

C=C/C=C\Cc1cccs1

C1: at (0.735, -3.830, -0.690); moved by (-0.012, 0.029, -0.025); force (0.592, 1.701, 0.616); work (-0.013)
C2: at (0.714, -2.336, -0.732); moved by (0.055, 0.189, 0.010); force (-0.468, -8.076, -0.715); work (0.780)
C3: at (-0.609, -1.849, -0.999); moved by (-0.026, -0.013, 0.055); force (1.133, 1.034, -0.528); work (0.036)
C4: at (-0.795, -0.555, -1.091); moved by (-0.035, -0.046, 0.058); force (1.357, 3.266, -0.479); work (0.113)
C5: at (0.296, 0.569, -0.994); moved by (0.009, 0.024, -0.046); force (-8.858, 2.486, -0.696); work (-0.006)
C6: at (-0.197, 1.381, 0.280); moved by (-0.214, -0.016, 0.020); force (2.305, -0.962, -2.233); work (0.261)
C7: at (0.054, 2.786, 0.230); moved by (0.072, 0.025, -0.112); force (-2.283, -11.500, 4.844); work (0.497)
C8: at (-0.235, 3.136, 1.400); moved by (0.041, -0.098, -0.259); force (-2.378, 6.816, 15.260); work (2.359)
C9: at (-0.544, 2.132, 2.689); moved by (-0.110, -0.084, 0.136); force (1.244, 6.708, -3.983); work (0.621)
S10: at (-0.455, 0.772, 1.972); moved by (-0.176, 0.086, 0.172); force (0.424, -5.004, -5.132); work (0.694)
H11: at (-0.011, -4.700, -0.797); moved by (0.107, -0.215, 0.041); force (-0.053, 2.493, -0.042); work (0.272)
H12: at (1.604, -4.411, -0.367); moved by (-0.075, -0.062, 0.058); force (0.579, 0.949, -0.292); work (0.060)
H13: at (1.722, -1.905, -0.769); moved by (0.177, 0.026, -0.212); force (-0.973, 0.400, 0.370); work (0.120)
H14: at (-1.470, -2.419, -1.280); moved by (-0.026, 0.056, -0.069); force (0.035, -1.087, 0.644); work (0.053)
H15: at (-1.750, -0.127, -1.090); moved by (0.006, 0.013, 0.271); force (-1.486, 0.273, -0.547); work (0.077)
H16: at (1.103, 0.128, -0.831); moved by (-0.175, 0.031, 0.040); force (7.349, -3.354, 1.392); work (0.667)
H17: at (0.396, 1.213, -1.982); moved by (0.087, 0.004, -0.167); force (-0.587, -1.061, 2.275); work (0.218)
H18: at (0.180, 3.462, -0.338); moved by (0.042, 0.060, 0.175); force (1.986, 7.688, -8.701); work (0.489)
H19: at (-0.277, 4.305, 1.980); moved by (0.067, 0.028, 0.053); force (0.278, -3.117, -2.528); work (0.101)
H20: at (-0.719, 2.351, 3.708); moved by (-0.075, 0.069, 0.101); force (-0.195, 0.347, 0.477); work (-0.043)

Sum of the work: 7.354 eV. Energy above the relaxed shape: 7.667 eV

CC(C)(C)[C@H]1CC[C@H]1C1CCC1

C1: at (2.177, -1.452, -0.053); moved by (0.276, 0.116, 0.130); force (-7.073, -3.148, -3.429); work (1.382)
C2: at (1.802, -0.066, 0.078); moved by (0.000, 0.000, 0.000); force (1.231, 2.171, 0.920); work (0.000)
C3: at (3.113, 0.418, 0.702); moved by (0.000, 0.000, 0.000); force (0.279, 1.536, 0.423); work (0.000)
C4: at (1.607, 0.670, -1.246); moved by (0.000, 0.000, 0.000); force (0.063, -0.273, -0.047); work (0.000)
C5: at (0.693, 0.189, 1.101); moved by (0.000, 0.000, 0.000); force (0.030, -0.349, -0.051); work (0.000)
C6: at (0.278, 1.618, 1.508); moved by (0.000, 0.000, 0.000); force (0.011, -0.012, -0.027); work (0.000)
C7: at (-1.114, 1.048, 1.859); moved by (0.000, 0.000, 0.000); force (0.007, 0.019, 0.009); work (0.000)
C8: at (-0.823, -0.161, 0.931); moved by (0.000, 0.000, 0.000); force (-0.006, -0.035, -0.001); work (0.000)
C9: at (-1.491, 0.009, -0.415); moved by (0.000, 0.000, 0.000); force (-0.003, -0.052, 0.008); work (0.000)
C10: at (-1.512, -1.160, -1.432); moved by (0.000, 0.000, 0.000); force (-0.025, -0.006, 0.013); work (0.000)
C11: at (-2.972, -0.791, -1.766); moved by (0.000, 0.000, 0.000); force (0.002, 0.015, -0.012); work (0.000)
C12: at (-3.040, -0.044, -0.418); moved by (0.000, 0.000, 0.000); force (0.005, -0.001, -0.018); work (0.000)
H13: at (2.087, -2.109, 0.745); moved by (0.000, 0.000, 0.000); force (0.740, -0.694, 1.848); work (0.000)
H14: at (0.981, -1.954, -0.622); moved by (0.000, 0.000, 0.000); force (2.739, 0.879, 1.248); work (0.000)
H15: at (2.720, -1.785, -0.872); moved by (0.000, 0.000, 0.000); force (1.847, -0.140, -1.004); work (0.000)
H16: at (3.316, -0.103, 1.638); moved by (0.000, 0.000, 0.000); force (-0.040, 0.015, -0.008); work (0.000)
H17: at (3.950, 0.239, 0.026); moved by (0.000, 0.000, 0.000); force (-0.040, 0.014, -0.010); work (0.000)
H18: at (3.074, 1.489, 0.912); moved by (0.000, 0.000, 0.000); force (0.176, 0.111, 0.093); work (0.000)
H19: at (1.495, 1.745, -1.093); moved by (0.000, 0.000, 0.000); force (0.018, -0.077, 0.060); work (0.000)
H20: at (2.482, 0.518, -1.880); moved by (0.000, 0.000, 0.000); force (-0.009, 0.008, -0.002); work (0.000)
H21: at (0.738, 0.309, -1.791); moved by (0.000, 0.000, 0.000); force (0.006, -0.044, 0.013); work (0.000)
H22: at (1.002, -0.325, 2.018); moved by (0.000, 0.000, 0.000); force (-0.002, 0.008, 0.008); work (0.000)
H23: at (0.222, 2.286, 0.650); moved by (0.000, 0.000, 0.000); force (-0.001, 0.007, -0.007); work (0.000)
H24: at (0.844, 2.105, 2.299); moved by (0.000, 0.000, 0.000); force (0.015, -0.001, -0.007); work (0.000)
H25: at (-1.985, 1.654, 1.612); moved by (0.000, 0.000, 0.000); force (0.019, -0.014, -0.003); work (0.000)
H26: at (-1.171, 0.751, 2.905); moved by (0.000, 0.000, 0.000); force (0.005, 0.004, -0.005); work (0.000)
H27: at (-1.108, -1.137, 1.332); moved by (0.000, 0.000, 0.000); force (0.005, 0.015, -0.014); work (0.000)
H28: at (-1.165, 0.929, -0.904); moved by (0.000, 0.000, 0.000); force (0.006, 0.024, -0.014); work (0.000)
H29: at (-1.459, -2.115, -0.907); moved by (0.000, 0.000, 0.000); force (0.020, 0.026, -0.018); work (0.000)
H30: at (-0.786, -1.162, -2.243); moved by (0.000, 0.000, 0.000); force (0.001, -0.015, 0.013); work (0.000)
H31: at (-3.020, -0.096, -2.603); moved by (0.000, 0.000, 0.000); force (-0.006, 0.004, -0.004); work (0.000)
H32: at (-3.675, -1.602, -1.938); moved by (0.000, 0.000, 0.000); force (-0.012, -0.001, 0.007); work (0.000)
H33: at (-3.398, -0.698, 0.379); moved by (0.000, 0.000, 0.000); force (-0.003, -0.005, 0.008); work (0.000)
H34: at (-3.585, 0.896, -0.379); moved by (0.000, 0.000, 0.000); force (-0.008, 0.006, 0.010); work (0.000)

Sum of the work: 1.382 eV. Energy above the relaxed shape: 1.820 eV

CC(=O)CC/C(O)=C/c1ccc(Cl)cc1

C1: at (-0.367, -3.440, -3.443); moved by (0.015, -0.008, -0.025); force (-1.684, 0.488, 1.623); work (0.035)
C2: at (0.269, -2.576, -2.372); moved by (-0.030, -0.004, 0.021); force (0.548, -0.054, -0.840); work (0.017)
O3: at (1.242, -1.905, -2.665); moved by (-0.014, -0.025, 0.020); force (0.070, 0.139, 0.028); work (0.002)
C4: at (-0.282, -2.591, -0.968); moved by (-0.024, 0.032, 0.023); force (1.537, -1.655, -0.825); work (0.054)
C5: at (0.683, -1.996, 0.060); moved by (0.047, 0.019, -0.033); force (-2.644, -0.531, 2.058); work (0.101)
C6: at (0.573, -0.509, 0.162); moved by (-0.019, 0.007, -0.008); force (1.368, -0.196, -1.100); work (0.009)
O7: at (1.151, 0.134, -0.902); moved by (0.029, -0.022, -0.022); force (-0.745, 1.475, 1.456); work (0.043)
C8: at (0.083, 0.141, 1.216); moved by (0.025, 0.018, -0.011); force (-0.781, -0.236, 0.787); work (0.016)
C9: at (-0.086, 1.578, 1.433); moved by (-0.010, 0.020, -0.032); force (-0.244, -1.035, 0.763); work (0.021)
C10: at (0.375, 2.565, 0.595); moved by (-0.007, 0.011, 0.006); force (0.918, -2.082, -1.811); work (0.020)
C11: at (0.214, 3.859, 0.905); moved by (-0.005, -0.040, 0.013); force (0.209, 3.726, -0.696); work (0.080)
C12: at (-0.406, 4.282, 2.062); moved by (-0.001, 0.012, -0.011); force (-0.391, -1.552, 1.211); work (0.016)
Cl13: at (-0.581, 5.945, 2.483); moved by (0.026, -0.006, 0.035); force (0.041, -0.032, -0.158); work (0.002)
C14: at (-0.866, 3.278, 2.970); moved by (0.004, -0.033, 0.008); force (0.296, 2.249, -1.079); work (0.041)
C15: at (-0.725, 1.972, 2.617); moved by (-0.024, 0.002, -0.034); force (0.035, -1.082, 0.502); work (0.010)
H16: at (-0.040, -3.165, -4.417); moved by (-0.007, 0.009, -0.004); force (0.295, 0.121, -0.563); work (-0.001)
H17: at (-0.187, -4.478, -3.209); moved by (-0.034, 0.000, 0.003); force (0.209, -0.367, -0.089); work (0.004)
H18: at (-1.475, -3.305, -3.330); moved by (-0.012, 0.015, 0.022); force (0.790, -0.155, -0.368); work (0.010)
H19: at (-0.462, -3.675, -0.776); moved by (0.008, -0.004, -0.014); force (-0.066, 0.695, 0.168); work (0.003)
H20: at (-1.219, -2.108, -1.015); moved by (0.013, 0.015, -0.004); force (-1.173, 0.608, 0.302); work (0.004)
H21: at (1.684, -2.321, -0.069); moved by (0.017, 0.015, 0.005); force (0.932, -0.241, -0.391); work (-0.005)
H22: at (0.313, -2.437, 1.039); moved by (-0.012, -0.027, -0.019); force (0.658, 0.628, -0.907); work (0.004)
H23: at (1.372, -0.483, -1.578); moved by (-0.016, 0.006, -0.022); force (0.319, -1.141, -0.943); work (-0.004)
H24: at (-0.299, -0.516, 2.019); moved by (0.025, -0.001, 0.006); force (0.244, 0.505, -0.501); work (-0.001)
H25: at (0.883, 2.258, -0.339); moved by (0.013, -0.014, -0.009); force (-0.381, 0.402, 0.732); work (0.009)
H26: at (0.574, 4.642, 0.208); moved by (-0.001, -0.019, -0.005); force (-0.209, -0.612, 0.498); work (-0.005)
H27: at (-1.322, 3.622, 3.874); moved by (0.031, 0.010, -0.005); force (-0.219, -0.182, 0.421); work (0.005)
H28: at (-1.068, 1.211, 3.321); moved by (-0.006, -0.009, -0.022); force (0.065, 0.117, -0.276); work (-0.002)

Sum of the work: 0.487 eV. Energy above the relaxed shape: 0.487 eV